# Bonds broken and formed (computed, isolated molecules, 298.15 K, bond dissociation enthalpies in kJ/mol, ±2 kJ/mol)

C#CCCC#COc1ccccc1 + hydrogen fluoride (F) → FCCC#COc1ccccc1 + acetylene (C#C)
Broken: C-C in C#CCCC#COc1ccccc1 527.9, F-H in hydrogen fluoride (F) 570.3
Formed: C-F in FCCC#COc1ccccc1 475.0, C-H in acetylene (C#C) 557.2
ΔH = 1098.2 - 1032.2 = 66.0 kJ/mol

C#CCCC(=O)O + chloromethane (CCl) → C#CC(C)CC(=O)O + hydrogen chloride (Cl)
Broken: C-H in C#CCCC(=O)O 375.2, C-Cl in chloromethane (CCl) 349.7
Formed: C-C in C#CC(C)CC(=O)O 329.9, H-Cl in hydrogen chloride (Cl) 431.1
ΔH = 724.9 - 761.0 = -36.1 kJ/mol

C#CCNC(C)=O + ammonia (N) → C#CC(N)NC(C)=O + hydrogen ([H][H])
Broken: C-H in C#CCNC(C)=O 344.1, N-H in ammonia (N) 448.6
Formed: C-N in C#CC(N)NC(C)=O 299.5, H-H in hydrogen ([H][H]) 435.4
ΔH = 792.7 - 734.9 = 57.8 kJ/mol